**Reaction enthalpies from bond strengths, computed (isolated molecules, 298.15 K, bond dissociation enthalpies in kcal/mol, ±0.5 kcal/mol)**

C#CCSC[N+](=O)[O-] + Br → O=[N+]([O-])CSCBr + C#C: ΔH 8.8 kcal/mol
  broken: C-C in C#CCSC[N+](=O)[O-] 118.6, Br-H in Br 87.2
  formed: C-Br in O=[N+]([O-])CSCBr 63.8, C-H in C#C 133.2

CC(=O)CNS(=O)(=O)CS + [H][H] → CC(C)=O + NS(=O)(=O)CS: ΔH -14.2 kcal/mol
  broken: C-N in CC(=O)CNS(=O)(=O)CS 85.3, H-H in [H][H] 104.1
  formed: C-H in CC(C)=O 96.4, N-H in NS(=O)(=O)CS 107.2